Heats of reaction, computed (isolated molecules, 298.15 K, ±2 kJ/mol)

{"reaction": "CC(=O)NC1OC1S + O ⇌ CC(=O)O + NC1OC1S", "type": "hydrolysis of the C(=O)-N bond", "reaction_enthalpy_kj_per_mol": 6.8}
{"reaction": "CC(=O)NC1OC1S + ClCl ⇌ CC(=O)NC1(Cl)OC1S + Cl", "type": "chlorination of a saturated carbon", "reaction_enthalpy_kj_per_mol": -115.1}
{"reaction": "CC(=O)NC1OC1S + O ⇌ CC(=O)NC(O)C(O)S", "type": "opening of the epoxide with water", "reaction_enthalpy_kj_per_mol": -116.4}
{"reaction": "CC(=O)NC1OC1S + C ⇌ CC + O=CNC1OC1S", "type": "exchange of groups with methane", "reaction_enthalpy_kj_per_mol": 39.0}
{"reaction": "CNC(C)=O + C ⇌ CC + CNC=O", "type": "exchange of groups with methane", "reaction_enthalpy_kj_per_mol": 36.0}
{"reaction": "CNC(C)=O + O ⇌ CC(=O)O + CN", "type": "hydrolysis of the C(=O)-N bond", "reaction_enthalpy_kj_per_mol": 24.2}
{"reaction": "CNC(C)=O + ClCl ⇌ CC(=O)NCCl + Cl", "type": "chlorination of a saturated carbon", "reaction_enthalpy_kj_per_mol": -119.7}
{"reaction": "CNC(C)=O + ClCl ⇌ CNC(=O)CCl + Cl", "type": "chlorination of a saturated carbon", "reaction_enthalpy_kj_per_mol": -114.0}